# Conformers, computed (gas phase, atoms numbered as in the SMILES, hydrogens last, from a machine-learned potential, ±0.004 eV)

## C[S@](=O)C[C@@H](CN)C1CCC1

| conformer | shape | energy above the lowest (eV) |
| --- | --- | --- |
| 1 | C1-S2-C4-C5 -173°; S2-C4-C5-C6 -58°; C4-C5-C6-N7 -50°; C5-C6-N7-H20 86°; C4-C5-C8-C9 166°; hydrogen bond N7-H···O3 2.22 Å | 0.000 |
| 2 | C1-S2-C4-C5 -179°; S2-C4-C5-C6 102°; C4-C5-C6-N7 -53°; C5-C6-N7-H20 -62°; C4-C5-C8-C9 64° | 0.093 |
| 3 | C1-S2-C4-C5 172°; S2-C4-C5-C6 65°; C4-C5-C6-N7 61°; C5-C6-N7-H20 -67°; C4-C5-C8-C9 68° | 0.106 |
| 4 | C1-S2-C4-C5 166°; S2-C4-C5-C6 72°; C4-C5-C6-N7 -70°; C5-C6-N7-H20 -50°; C4-C5-C8-C9 168° | 0.107 |
| 5 | C1-S2-C4-C5 178°; S2-C4-C5-C6 74°; C4-C5-C6-N7 -170°; C5-C6-N7-H20 -73°; C4-C5-C8-C9 62° | 0.129 |

## C[S@](=O)C[C@@H](CN)CF

| conformer | shape | energy above the lowest (eV) |
| --- | --- | --- |
| 1 | C1-S2-C4-C5 172°; S2-C4-C5-C6 65°; C4-C5-C6-N7 49°; C5-C6-N7-H18 -175°; C4-C5-C8-F9 -63° | 0.000 |
| 2 | C1-S2-C4-C5 51°; S2-C4-C5-C6 55°; C4-C5-C6-N7 48°; C5-C6-N7-H18 152°; C4-C5-C8-F9 171°; hydrogen bond N7-H···O3 2.21 Å | 0.000 |
| 3 | C1-S2-C4-C5 47°; S2-C4-C5-C6 65°; C4-C5-C6-N7 -82°; C5-C6-N7-H18 -163°; C4-C5-C8-F9 57°; hydrogen bond N7-H···O3 1.98 Å | 0.007 |
| 4 | C1-S2-C4-C5 175°; S2-C4-C5-C6 154°; C4-C5-C6-N7 -64°; C5-C6-N7-H18 -72°; C4-C5-C8-F9 177° | 0.020 |
| 5 | C1-S2-C4-C5 75°; S2-C4-C5-C6 89°; C4-C5-C6-N7 61°; C5-C6-N7-H18 85°; C4-C5-C8-F9 63° | 0.050 |

## C[S@](=O)C[C@H](CN)OC(F)(F)F

| conformer | shape | energy above the lowest (eV) |
| --- | --- | --- |
| 1 | C1-S2-C4-C5 -178°; S2-C4-C5-C6 -76°; C4-C5-C6-N7 175°; C5-C6-N7-H21 -170°; C4-C5-O8-C9 -99° | 0.000 |
| 2 | C1-S2-C4-C5 173°; S2-C4-C5-C6 -167°; C4-C5-C6-N7 64°; C5-C6-N7-H21 72°; C4-C5-O8-C9 -135° | 0.003 |
| 3 | C1-S2-C4-C5 -168°; S2-C4-C5-C6 -73°; C4-C5-C6-N7 73°; C5-C6-N7-H21 -63°; C4-C5-O8-C9 -106°; hydrogen bond N7-H···O3 2.05 Å | 0.032 |
| 4 | C1-S2-C4-C5 58°; S2-C4-C5-C6 48°; C4-C5-C6-N7 167°; C5-C6-N7-H21 69°; C4-C5-O8-C9 -97° | 0.072 |

## C[S@](=O)C[C@@H](CN)OC(F)(F)F

| conformer | shape | energy above the lowest (eV) |
| --- | --- | --- |
| 1 | C1-S2-C4-C5 -173°; S2-C4-C5-C6 -53°; C4-C5-C6-N7 -53°; C5-C6-N7-H21 -153°; C4-C5-O8-C9 104°; hydrogen bond N7-H···O3 2.18 Å | 0.000 |
| 2 | C1-S2-C4-C5 168°; S2-C4-C5-C6 65°; C4-C5-C6-N7 56°; C5-C6-N7-H21 -172°; C4-C5-O8-C9 109° | 0.046 |
| 3 | C1-S2-C4-C5 168°; S2-C4-C5-C6 68°; C4-C5-C6-N7 -178°; C5-C6-N7-H21 62°; C4-C5-O8-C9 102° | 0.081 |
| 4 | C1-S2-C4-C5 -171°; S2-C4-C5-C6 -59°; C4-C5-C6-N7 -170°; C5-C6-N7-H21 173°; C4-C5-O8-C9 70° | 0.128 |

## C[S@](=O)C[C@H](CN)Oc1ccccc1

| conformer | shape | energy above the lowest (eV) |
| --- | --- | --- |
| 1 | C1-S2-C4-C5 165°; S2-C4-C5-C6 -177°; C4-C5-C6-N7 -57°; C5-C6-N7-H23 -62°; C4-C5-O8-C9 -146° | 0.000 |
| 2 | C1-S2-C4-C5 171°; S2-C4-C5-C6 -92°; C4-C5-C6-N7 -60°; C5-C6-N7-H23 171°; C4-C5-O8-C9 -74° | 0.015 |
| 3 | C1-S2-C4-C5 172°; S2-C4-C5-C6 -173°; C4-C5-C6-N7 -179°; C5-C6-N7-H23 57°; C4-C5-O8-C9 -127° | 0.017 |
| 4 | C1-S2-C4-C5 -177°; S2-C4-C5-C6 -69°; C4-C5-C6-N7 92°; C5-C6-N7-H23 -83°; C4-C5-O8-C9 -160°; hydrogen bond N7-H···O3 2.11 Å | 0.044 |
| 5 | C1-S2-C4-C5 173°; S2-C4-C5-C6 -167°; C4-C5-C6-N7 68°; C5-C6-N7-H23 70°; C4-C5-O8-C9 -158° | 0.061 |

## C[S@](=O)C[C@@H](CN)Oc1ccccc1

| conformer | shape | energy above the lowest (eV) |
| --- | --- | --- |
| 1 | C1-S2-C4-C5 176°; S2-C4-C5-C6 86°; C4-C5-C6-N7 59°; C5-C6-N7-H23 -177°; C4-C5-O8-C9 77° | 0.000 |
| 2 | C1-S2-C4-C5 81°; S2-C4-C5-C6 163°; C4-C5-C6-N7 57°; C5-C6-N7-H23 -180°; C4-C5-O8-C9 149° | 0.038 |
| 3 | C1-S2-C4-C5 -169°; S2-C4-C5-C6 -51°; C4-C5-C6-N7 -56°; C5-C6-N7-H23 87°; C4-C5-O8-C9 159°; hydrogen bond N7-H···O3 2.19 Å | 0.040 |
| 4 | C1-S2-C4-C5 173°; S2-C4-C5-C6 83°; C4-C5-C6-N7 65°; C5-C6-N7-H23 -69°; C4-C5-O8-C9 76° | 0.079 |